Isomers of C11H14F2N2O4, calculated (gas phase, 298.15 K, machine-learned potential, ±1.2 kJ/mol)

isomer: ΔH relative to the lowest isomer listed (kJ/mol)
C[C@@]12CC[C@@H](COc3nnco3)[C@@H](F)[C@]1(F)OOC2: 0.0
C[C@@]12CC[C@@H](COc3nnco3)[C@H](F)[C@]1(F)OOC2: 5.7
C[C@@]12CC[C@@H](COc3nnco3)[C@H](F)[C@@]1(F)OOC2: 23.4
C[C@@]12CC[C@@H](COc3nnco3)[C@@H](F)[C@@]1(F)OOC2: 25.0